## Vibrations, calculated (isolated molecules, harmonic)

### C[Si](C)(C)[C@@H]1[C@H](F)CC[C@@]2(C(=O)O)CCCS[C@@H]12, C13H23FO2SSi

Harmonic vibrations (cm^-1): 53, 62, 66, 91, 115, 127, 132, 145, 156, 168, 174, 183, 189, 205, 220, 232, 236, 241, 292, 306, 324, 342, 360, 394, 428, 445, 493, 514, 546, 584, 610, 618, 648, 686, 692, 696, 702, 723, 735, 762, 772, 796, 799, 830, 846, 863, 868, 877, 894, 924, 950, 977, 990, 1022, 1034, 1058, 1077, 1108, 1112, 1123, 1138, 1170, 1196, 1201, 1209, 1238, 1261, 1281, 1283, 1284, 1291, 1298, 1322, 1327, 1342, 1365, 1368, 1375, 1381, 1390, 1395, 1405, 1457, 1465, 1466, 1468, 1471, 1475, 1482, 1485, 1495, 1501, 1508, 1804, 2998, 3023, 3024, 3025, 3031, 3035, 3038, 3043, 3062, 3064, 3078, 3085, 3088, 3095, 3098, 3100, 3111, 3111, 3114, 3127, 3129, 3133, 3768
Zero-point energy: 216.7 kcal/mol
Entropy at 298.15 K (vibrations below 60 cm^-1 counted as 60): 604.4 J/(mol K)
Rotational constants (GHz): 0.532, 0.301, 0.242

### CC(C)CC(O)(O)C(N)=O, C6H13NO3

Harmonic vibrations (cm^-1): 46, 69, 98, 151, 232, 235, 271, 275, 294, 303, 334, 393, 419, 426, 447, 505, 527, 557, 607, 615, 741, 799, 846, 894, 935, 971, 981, 1045, 1081, 1101, 1115, 1169, 1196, 1206, 1273, 1331, 1352, 1375, 1385, 1403, 1407, 1425, 1458, 1480, 1494, 1501, 1511, 1518, 1624, 1763, 3019, 3027, 3036, 3041, 3091, 3100, 3106, 3112, 3142, 3595, 3683, 3728, 3815
Zero-point energy: 123.9 kcal/mol
Entropy at 298.15 K (vibrations below 60 cm^-1 counted as 60): 436.5 J/(mol K)
Rotational constants (GHz): 1.755, 0.946, 0.931

### CC(=O)C[P@@](C)c1cnncn1, C7H10N3OP

Harmonic vibrations (cm^-1): 31, 46, 67, 122, 124, 158, 177, 198, 215, 267, 301, 352, 365, 395, 469, 510, 588, 663, 698, 728, 775, 787, 800, 832, 906, 920, 926, 984, 988, 990, 1013, 1062, 1145, 1175, 1182, 1190, 1262, 1302, 1322, 1335, 1389, 1433, 1465, 1471, 1473, 1484, 1485, 1526, 1579, 1769, 3040, 3043, 3045, 3110, 3116, 3125, 3163, 3164, 3194, 3200
Zero-point energy: 105.3 kcal/mol
Entropy at 298.15 K (vibrations below 60 cm^-1 counted as 60): 468.5 J/(mol K)
Rotational constants (GHz): 1.181, 0.710, 0.534

### CS(=O)(=O)CNCCN, C4H12N2O2S

Harmonic vibrations (cm^-1): 49, 66, 93, 154, 184, 223, 245, 262, 277, 332, 348, 425, 454, 512, 568, 685, 760, 813, 826, 906, 930, 954, 970, 993, 1014, 1098, 1104, 1170, 1189, 1199, 1250, 1298, 1335, 1339, 1354, 1371, 1391, 1428, 1453, 1462, 1469, 1499, 1509, 1524, 1660, 2945, 2989, 3018, 3065, 3094, 3112, 3113, 3171, 3183, 3508, 3533, 3596
Zero-point energy: 112.2 kcal/mol
Entropy at 298.15 K (vibrations below 60 cm^-1 counted as 60): 428.1 J/(mol K)
Rotational constants (GHz): 3.333, 0.642, 0.633

### FC(F)(F)c1ccncc1Br, C6H3BrF3N

Harmonic vibrations (cm^-1): 54, 111, 131, 171, 260, 271, 336, 385, 434, 438, 519, 590, 623, 662, 722, 765, 798, 857, 948, 998, 1042, 1090, 1135, 1190, 1204, 1211, 1257, 1306, 1351, 1431, 1514, 1597, 1632, 3190, 3193, 3230
Zero-point energy: 52.4 kcal/mol
Entropy at 298.15 K (vibrations below 60 cm^-1 counted as 60): 405.6 J/(mol K)
Rotational constants (GHz): 0.940, 0.833, 0.478